Reaction energies (calculated, isolated molecules, 298.15 K, machine-learned potential, ±0.03 eV)

reaction,type,heat of reaction (eV)
COC(=O)Nc1cccnc1 + O[N+](=O)[O-] → COC(=O)Nc1cnccc1[N+](=O)[O-] + O,nitration of the aromatic ring with nitric acid,-1.164
COC(=O)Nc1cccnc1 + ClCl → COC(=O)Nc1cncc(Cl)c1 + Cl,chlorination of the aromatic ring,-1.232
COC(=O)Nc1cccnc1 + ClCl → COC(=O)Nc1cccnc1Cl + Cl,chlorination of the aromatic ring,-1.391
COC(=O)Nc1cccnc1 + O → COC(=O)O + Nc1cccnc1,hydrolysis of the C(=O)-N bond,0.218